**Heats of reaction (calculated, gas phase, 298.15 K, ±0.02 to 0.05 eV)**

reaction: type, ΔH (eV), Gibbs energy of reaction (eV)
- COCCC(=NO)SC + ClCl (chlorine) = COCC(Cl)C(=NO)SC + Cl (hydrogen chloride): chlorination of a saturated carbon, -1.081, -1.043
- COCCC(=NO)SC + ClCl (chlorine) = COC(Cl)CC(=NO)SC + Cl (hydrogen chloride): chlorination of a saturated carbon, -1.492, -1.447
- COCCC(=NO)SC + C (methane) = CCC(=NO)SC + COC (dimethyl ether): exchange of groups with methane, 0.225, 0.161
- COCCC(=NO)SC + OO (hydrogen peroxide) = COCCC(=NO)S(C)=O + O (water): oxidation of the sulfur atom with hydrogen peroxide, -2.073, -1.974
- COCCC(=NO)SC + [H][H] (hydrogen) = COCCC(NO)SC: hydrogenation of the C=N bond, -0.523, -0.134
- COCCC(=NO)SC + C (methane) = CCOC + CSC(C)=NO: exchange of groups with methane, 0.071, -0.029
- COc1ccc(C(CC(=O)O)=NO)cc1 + C (methane) = COc1ccc(C)cc1 + O=C(O)CC=NO: exchange of groups with methane, 0.337, 0.140
- COc1ccc(C(CC(=O)O)=NO)cc1 + O[N+](=O)[O-] (nitric acid) = COc1ccc(C(CC(=O)O)=NO)c([N+](=O)[O-])c1 + O (water): nitration of the aromatic ring with nitric acid, -1.155, -1.116
- COc1ccc(C(CC(=O)O)=NO)cc1 + ClCl (chlorine) = O=C(O)CC(=NO)c1ccc(OCCl)cc1 + Cl (hydrogen chloride): chlorination of a saturated carbon, -1.280, -1.243
- COc1ccc(C(CC(=O)O)=NO)cc1 + CO (methanol) = COC(=O)CC(=NO)c1ccc(OC)cc1 + O (water): esterification with methanol, -0.207, -0.179
- COc1ccc(C(CC(=O)O)=NO)cc1 + CN (methylamine) = CNC(=O)CC(=NO)c1ccc(OC)cc1 + O (water): condensation of the acid with methylamine, -0.432, -0.410
- COc1ccc(C(CC(=O)O)=NO)cc1 + ClCl (chlorine) = COc1ccc(C(CC(=O)O)=NO)c(Cl)c1 + Cl (hydrogen chloride): chlorination of the aromatic ring, -1.184, -1.190
- COc1ccc(C(CC(=O)O)=NO)cc1 + ClCl (chlorine) = COc1ccc(C(CC(=O)O)=NO)cc1Cl + Cl (hydrogen chloride): chlorination of the aromatic ring, -1.168, -1.170
- COc1ccc(C(CC(=O)O)=NO)cc1 + O[N+](=O)[O-] (nitric acid) = COc1ccc(C(CC(=O)O)=NO)cc1[N+](=O)[O-] + O (water): nitration of the aromatic ring with nitric acid, -1.032, -1.001
- COc1ccc(CC(=NO)c2ccco2)cc1 + [H][H] (hydrogen) = COc1ccc(CC(NO)c2ccco2)cc1: hydrogenation of the C=N bond, -0.512, -0.140
- COc1ccc(CC(=NO)c2ccco2)cc1 + ClCl (chlorine) = COc1ccc(CC(=NO)c2ccco2)cc1Cl + Cl (hydrogen chloride): chlorination of the aromatic ring, -1.209, -1.174
- COc1ccc(CC(=NO)c2ccco2)cc1 + ClCl (chlorine) = ON=C(Cc1ccc(OCCl)cc1)c1ccco1 + Cl (hydrogen chloride): chlorination of a saturated carbon, -1.318, -1.277
- COc1ccc(CC(=NO)c2ccco2)cc1 + C (methane) = CCc1ccc(OC)cc1 + ON=Cc1ccco1: exchange of groups with methane, 0.309, 0.171
- COc1ccc(CC(=NO)c2ccco2)cc1 + C (methane) = COc1ccc(CC=NO)cc1 + Cc1ccco1 (2-methylfuran): exchange of groups with methane, 0.315, 0.163
- COc1ccc(CC(=NO)c2ccco2)cc1 + O[N+](=O)[O-] (nitric acid) = COc1ccc(CC(=NO)c2cc([N+](=O)[O-])co2)cc1 + O (water): nitration of the aromatic ring with nitric acid, -1.163, -1.090
- COc1ccc(CC(=NO)c2ccco2)cc1 + ClCl (chlorine) = COc1ccc(C(Cl)C(=NO)c2ccco2)cc1 + Cl (hydrogen chloride): chlorination of a saturated carbon, -1.085, -1.055
- COc1ccc(CC(=NO)c2ccco2)cc1 + O[N+](=O)[O-] (nitric acid) = COc1ccc(CC(=NO)c2occc2[N+](=O)[O-])cc1 + O (water): nitration of the aromatic ring with nitric acid, -1.016, -0.938
- COc1ccc(CC(=NO)c2ccncc2)cc1 + ClCl (chlorine) = COc1ccc(CC(=NO)c2ccncc2)c(Cl)c1 + Cl (hydrogen chloride): chlorination of the aromatic ring, -1.297, -1.258
- COc1ccc(CC(=NO)c2ccncc2)cc1 + ClCl (chlorine) = COc1ccc(CC(=NO)c2ccnc(Cl)c2)cc1 + Cl (hydrogen chloride): chlorination of the aromatic ring, -1.343, -1.303
- COc1ccc(CC(=NO)c2ccncc2)cc1 + C (methane) = CC(=NO)c1ccncc1 + COc1ccc(C)cc1: exchange of groups with methane, 0.129, -0.060
- COc1ccc(CC(=NO)c2ccncc2)cc1 + C (methane) = CCc1ccc(OC)cc1 + ON=Cc1ccncc1: exchange of groups with methane, 0.295, 0.133
- COc1ccc(CC(=NO)c2ccncc2)cc1 + O[N+](=O)[O-] (nitric acid) = COc1ccc(CC(=NO)c2ccncc2)cc1[N+](=O)[O-] + O (water): nitration of the aromatic ring with nitric acid, -1.079, -1.007
- COc1ccc(CC(=NO)c2ccncc2)cc1 + ClCl (chlorine) = COc1ccc(C(Cl)C(=NO)c2ccncc2)cc1 + Cl (hydrogen chloride): chlorination of a saturated carbon, -1.105, -1.072
- COc1ccc(CC(=NO)c2ccncc2)cc1 + ClCl (chlorine) = ON=C(Cc1ccc(OCCl)cc1)c1ccncc1 + Cl (hydrogen chloride): chlorination of a saturated carbon, -1.306, -1.264
- COc1ccc(CC(=NO)c2ccncc2)cc1 + [H][H] (hydrogen) = COc1ccc(CC(NO)c2ccncc2)cc1: hydrogenation of the C=N bond, -0.557, -0.197
- COc1ccc(CC(CC#N)=NO)cc1 + C (methane) = CCc1ccc(OC)cc1 + N#CCC=NO: exchange of groups with methane, 0.406, 0.272
- COc1ccc(CC(CC#N)=NO)cc1 + O[N+](=O)[O-] (nitric acid) = COc1ccc(CC(CC#N)=NO)c([N+](=O)[O-])c1 + O (water): nitration of the aromatic ring with nitric acid, -1.205, -1.113
- COc1ccc(CC(CC#N)=NO)cc1 + ClCl (chlorine) = COc1ccc(C(Cl)C(CC#N)=NO)cc1 + Cl (hydrogen chloride): chlorination of a saturated carbon, -1.137, -1.098
- COc1ccc(CC(CC#N)=NO)cc1 + ClCl (chlorine) = COc1ccc(CC(CC#N)=NO)cc1Cl + Cl (hydrogen chloride): chlorination of the aromatic ring, -1.199, -1.164
- COc1ccc(CC(CC#N)=NO)cc1 + C (methane) = CC(CC#N)=NO + COc1ccc(C)cc1: exchange of groups with methane, 0.157, 0.008
- COc1ccc(CC(CC#N)=NO)cc1 + ClCl (chlorine) = COc1ccc(CC(=NO)C(Cl)C#N)cc1 + Cl (hydrogen chloride): chlorination of a saturated carbon, -0.900, -0.852
- COc1ccc(CC(CC#N)=NO)cc1 + [H][H] (hydrogen) = COc1ccc(CC(CC#N)NO)cc1: hydrogenation of the C=N bond, -0.640, -0.257
- COc1ccc(CC(CC#N)=NO)cc1 + ClCl (chlorine) = COc1ccc(CC(CC#N)=NO)c(Cl)c1 + Cl (hydrogen chloride): chlorination of the aromatic ring, -1.276, -1.233
- CP(C)C(CB(O)O)=NO + ClCl (chlorine) = CP(CCl)C(CB(O)O)=NO + Cl (hydrogen chloride): chlorination of a saturated carbon, -1.180, -1.136
- CP(C)C(CB(O)O)=NO + C (methane) = CB(O)O + CC(=NO)P(C)C: exchange of groups with methane, 0.262, 0.095
- CP(C)C(CB(O)O)=NO + ClCl (chlorine) = CP(C)C(=NO)C(Cl)B(O)O + Cl (hydrogen chloride): chlorination of a saturated carbon, -1.018, -0.981
- CP(C)C(CB(O)O)=NO + [H][H] (hydrogen) = CP(C)C(CB(O)O)NO: hydrogenation of the C=N bond, -0.377, -0.015
- CP(C)C(CB(O)O)=NO + C (methane) = CCB(O)O + CP(C)C=NO: exchange of groups with methane, 0.586, 0.432
- CP(C)CC(=NO)P(C)C + ClCl (chlorine) = CP(C)C(=NO)C(Cl)P(C)C + Cl (hydrogen chloride): chlorination of a saturated carbon, -1.143, -1.124
- CP(C)CC(=NO)P(C)C + C (methane) = CC(=NO)P(C)C + CP(C)C: exchange of groups with methane, 0.085, -0.028
- CP(C)CC(=NO)P(C)C + ClCl (chlorine) = CP(C)CC(=NO)P(C)CCl + Cl (hydrogen chloride): chlorination of a saturated carbon, -1.184, -1.168
- CP(C)CC(=NO)P(C)C + C (methane) = CCP(C)C + CP(C)C=NO: exchange of groups with methane, 0.359, 0.212
- CP(C)CC(=NO)P(C)C + [H][H] (hydrogen) = CP(C)CC(NO)P(C)C: hydrogenation of the C=N bond, -0.491, -0.127
- CS(=O)(=O)CC(=NO)C1CC1 + ClCl (chlorine) = O=S(=O)(CCl)CC(=NO)C1CC1 + Cl (hydrogen chloride): chlorination of a saturated carbon, -0.938, -0.898
- CS(=O)(=O)CC(=NO)C1CC1 + C (methane) = CCS(C)(=O)=O + ON=CC1CC1: exchange of groups with methane, 0.280, 0.152
- CS(=O)(=O)CC(=NO)C1CC1 + C (methane) = CC1CC1 (methylcyclopropane) + CS(=O)(=O)CC=NO: exchange of groups with methane, 0.381, 0.275
- CS(=O)(=O)CC(=NO)C1CC1 + [H][H] (hydrogen) = CC(C)C(CS(C)(=O)=O)=NO: opening of the three-membered ring with hydrogen, -1.601, -1.246
- CS(=O)(=O)CC(=NO)C1CC1 + ClCl (chlorine) = CS(=O)(=O)C(Cl)C(=NO)C1CC1 + Cl (hydrogen chloride): chlorination of a saturated carbon, -0.935, -0.907
- CS(=O)(=O)CC(=NO)C1CC1 + [H][H] (hydrogen) = CCCC(CS(C)(=O)=O)=NO: opening of the three-membered ring with hydrogen, -1.564, -1.217
- CS(=O)(=O)CC(=NO)C1CC1 + [H][H] (hydrogen) = CS(=O)(=O)CC(NO)C1CC1: hydrogenation of the C=N bond, -0.550, -0.180
- CS(=O)CC(=NO)S(C)(=O)=O + ClCl (chlorine) = CS(=O)C(Cl)C(=NO)S(C)(=O)=O + Cl (hydrogen chloride): chlorination of a saturated carbon, -0.849, -0.844
- CS(=O)CC(=NO)S(C)(=O)=O + ClCl (chlorine) = CS(=O)(=O)C(CS(=O)CCl)=NO + Cl (hydrogen chloride): chlorination of a saturated carbon, -0.940, -0.939
- CS(=O)CC(=NO)S(C)(=O)=O + [H][H] (hydrogen) = CS(=O)CC(NO)S(C)(=O)=O: hydrogenation of the C=N bond, -0.768, -0.387
- CS(=O)CC(=NO)S(C)(=O)=O + C (methane) = CCS(C)=O + CS(=O)(=O)C=NO: exchange of groups with methane, 0.428, 0.260
- CS(=O)CC(=NO)S(C)(=O)=O + C (methane) = CC(=NO)S(C)(=O)=O + CS(C)=O (dimethyl sulfoxide): exchange of groups with methane, 0.137, -0.042
- CS(=O)CC(CC#N)=NO + C (methane) = CCS(C)=O + N#CCC=NO: exchange of groups with methane, 0.354, 0.216
- CS(=O)CC(CC#N)=NO + [H][H] (hydrogen) = CS(=O)CC(CC#N)NO: hydrogenation of the C=N bond, -0.575, -0.227
- CS(=O)CC(CC#N)=NO + ClCl (chlorine) = N#CCC(CS(=O)CCl)=NO + Cl (hydrogen chloride): chlorination of a saturated carbon, -1.057, -1.021
- CS(=O)CC(CC#N)=NO + O (water) = CS(=O)CC(CC(N)=O)=NO: addition of water to the C≡N bond, -0.888, -0.343
- CS(=O)CC(CC#N)=NO + ClCl (chlorine) = CS(=O)CC(=NO)C(Cl)C#N + Cl (hydrogen chloride): chlorination of a saturated carbon, -0.931, -0.900
- CS(=O)CC(CC#N)=NO + C (methane) = CCC#N + CS(=O)CC=NO: exchange of groups with methane, 0.279, 0.160
- CSCC(Br)=NO + Cl (hydrogen chloride) = CSCC(Cl)=NO + Br (hydrogen bromide): exchange of bromine for chlorine, 0.059, 0.055
- CSCC(Br)=NO + OO (hydrogen peroxide) = CS(=O)CC(Br)=NO + O (water): oxidation of the sulfur atom with hydrogen peroxide, -2.193, -2.128
- CSCC(Br)=NO + [H][H] (hydrogen) = CSCC(Br)NO: hydrogenation of the C=N bond, -0.714, -0.330
- CSCC(Br)=NO + C (methane) = CCSC + ON=CBr: exchange of groups with methane, 0.350, 0.252
- CSCC(Br)=NO + ClCl (chlorine) = CSC(Cl)C(Br)=NO + Cl (hydrogen chloride): chlorination of a saturated carbon, -1.078, -1.050
- CSCC(Br)=NO + ClCl (chlorine) = ON=C(Br)CSCCl + Cl (hydrogen chloride): chlorination of a saturated carbon, -1.188, -1.144
- CSCC(Br)=NO + C (methane) = CC(Br)=NO + CSC (dimethyl sulfide): exchange of groups with methane, 0.101, 0.021
- CSCC(O)=NO + ClCl (chlorine) = ON=C(O)CSCCl + Cl (hydrogen chloride): chlorination of a saturated carbon, -1.199, -1.158
- CSCC(O)=NO + OO (hydrogen peroxide) = CS(=O)CC(O)=NO + O (water): oxidation of the sulfur atom with hydrogen peroxide, -2.265, -2.152
- CSCC(O)=NO + C (methane) = CCSC + OC=NO: exchange of groups with methane, 0.362, 0.276
- CSCC(O)=NO + [H][H] (hydrogen) = CSCC(O)NO: hydrogenation of the C=N bond, -0.346, 0.040
- CSCC(O)=NO + C (methane) = CC(O)=NO + CSC (dimethyl sulfide): exchange of groups with methane, 0.069, 0.000
- CSCC(O)=NO + ClCl (chlorine) = CSC(Cl)C(O)=NO + Cl (hydrogen chloride): chlorination of a saturated carbon, -1.094, -1.056